Calculated geometry (isolated molecules, Å, at the energy minimum)

17
C5H10N2
H 1.300 2.543 1.715
H -1.613 -0.193 0.785
H 1.360 -3.104 -0.631
N 0.783 -2.458 -1.149
H -2.359 1.319 0.317
H 1.584 -0.838 -0.128
H 1.135 1.896 -0.010
H -0.106 -2.915 -1.304
N -0.908 0.697 -1.010
C 0.715 2.012 0.979
H 0.299 -0.234 -2.325
H -0.887 1.691 2.281
C 0.597 -1.219 -0.398
C -0.491 1.538 1.284
C -0.046 -0.193 -1.293
H 0.040 -1.333 0.535
C -1.404 0.793 0.353

Structure: C=CC/N=C\CN